**Isomers of C3H6BF2NO2, calculated (gas phase, 298.15 K, ±0.8 kJ/mol)**

isomer: relative enthalpy (kJ/mol)
OB(O)C/N=C\C(F)F: 18.6
OB(O)C/N=C/C(F)F: 0.0